Reaction energies (calculated, isolated molecules, 298.15 K, machine-learned potential, ±4 kJ/mol):

{"reaction": "N#Cc1ccc2ccc(C3CC3)cc2n1 + chlorine (ClCl) -> N#Cc1nc2cc(C3CC3)ccc2cc1Cl + hydrogen chloride (Cl)", "type": "chlorination of the aromatic ring", "reaction_enthalpy_kj_per_mol": -111, "gibbs_energy_of_reaction_kj_per_mol": -109}
{"reaction": "N#Cc1ccc2ccc(C3CC3)cc2n1 + chlorine (ClCl) -> N#Cc1ccc2ccc(C3CC3)c(Cl)c2n1 + hydrogen chloride (Cl)", "type": "chlorination of the aromatic ring", "reaction_enthalpy_kj_per_mol": -108, "gibbs_energy_of_reaction_kj_per_mol": -106}
{"reaction": "N#Cc1ccc2ccc(C3CC3)nc2c1 + hydrogen ([H][H]) -> CCCc1ccc2ccc(C#N)cc2n1", "type": "opening of the three-membered ring with hydrogen", "reaction_enthalpy_kj_per_mol": -142, "gibbs_energy_of_reaction_kj_per_mol": -110}
{"reaction": "N#Cc1ccc2ccc(C3CC3)nc2c1 + chlorine (ClCl) -> N#Cc1ccc2ccc(C3(Cl)CC3)nc2c1 + hydrogen chloride (Cl)", "type": "chlorination of a saturated carbon", "reaction_enthalpy_kj_per_mol": -115, "gibbs_energy_of_reaction_kj_per_mol": -111}